# Tautomers (computed, isolated molecules, 298.15 K, ±0.02 eV)

tautomer A            tautomer B            ΔH (A to B) (eV)  ΔG (A to B) (eV)  B at equilibrium (%)
COc1ccc(CC(N)=NO)cc1  COc1ccc(CC(N)N=O)cc1  1.039             1.032             <1
COc1ccc(CC(N)=NO)cc1  COc1ccc(CC(=N)NO)cc1  0.459             0.468             <1
CC(C)CNC[N+](=O)[O-]  CC(C)CNC=[N+]([O-])O  0.454             0.437             <1
CP(C)C(=O)CC1CC1      CP(C)C(O)=CC1CC1      0.312             0.337             <1